Conformers of C#CC/C=N\OC(=O)Cc1ccccc1 (calculated, gas phase, atoms numbered as in the SMILES, hydrogens last, machine-learned potential, ±0.1 kcal/mol)

| conformer | shape | ΔE (kcal/mol) |
| --- | --- | --- |
| 1 | C2-C3-C4-N5 -179°; C4-N5-O6-C7 -175°; N5-O6-C7-O8 -177°; O6-C7-C9-C10 76°; C7-C9-C10-C11 56° | 0.00 |
| 2 | C2-C3-C4-N5 -178°; C4-N5-O6-C7 -174°; N5-O6-C7-O8 -176°; O6-C7-C9-C10 77°; C7-C9-C10-C11 63° | 0.01 |
| 3 | C2-C3-C4-N5 176°; C4-N5-O6-C7 -166°; N5-O6-C7-O8 1°; O6-C7-C9-C10 -43°; C7-C9-C10-C11 -74° | 0.32 |
| 4 | C2-C3-C4-N5 83°; C4-N5-O6-C7 164°; N5-O6-C7-O8 -5°; O6-C7-C9-C10 51°; C7-C9-C10-C11 -85° | 0.88 |